Bonds broken and formed, computed (gas phase, 298.15 K, bond dissociation enthalpies in kcal/mol, machine-learned potential, ±0.6 kcal/mol):

CC(=O)Nc1cc(C2CC2)ccc1CO + Cl (hydrogen chloride) -> CC(=O)Nc1cc(C2CC2Cl)ccc1CO + [H][H] (hydrogen); broken C-H in CC(=O)Nc1cc(C2CC2)ccc1CO 108.2, Cl-H in Cl (hydrogen chloride) 103.0; formed C-Cl in CC(=O)Nc1cc(C2CC2Cl)ccc1CO 91.4, H-H in [H][H] (hydrogen) 104.1; ΔH 211.2 - 195.5 = 15.7 kcal/mol

CC(=O)OCCCCC1CC1 + N (ammonia) -> CC(=O)ON + CCCCC1CC1; broken O-C in CC(=O)OCCCCC1CC1 89.3, N-H in N (ammonia) 107.2; formed O-N in CC(=O)ON 57.0, C-H in CCCCC1CC1 101.4; ΔH 196.5 - 158.4 = 38.1 kcal/mol